Conformers (computed, gas phase, atoms numbered as in the SMILES, hydrogens last, from a machine-learned potential, ±0.1 kcal/mol)

**CC(=O)N1C[C@@H]1c1ccc(C)cc1**

conformer	shape	ΔE (kcal/mol)
1	C1-C2-N4-C5 -151°; C5-C6-C7-C8 126°	0.00
2	C1-C2-N4-C5 -150°; C5-C6-C7-C8 126°	0.01
3	C1-C2-N4-C5 149°; C5-C6-C7-C8 161°	0.76
4	C1-C2-N4-C5 -51°; C5-C6-C7-C8 33°	4.09
5	C1-C2-N4-C5 -50°; C5-C6-C7-C8 35°	4.10

**CC(=O)N1C[C@@H]1c1ccc(Cl)cc1**

conformer	shape	ΔE (kcal/mol)
1	C1-C2-N4-C5 -152°; C5-C6-C7-C8 123°	0.00
2	C1-C2-N4-C5 -147°; C5-C6-C7-C8 -54°	0.06
3	C1-C2-N4-C5 147°; C5-C6-C7-C8 -20°	1.17
4	C1-C2-N4-C5 -51°; C5-C6-C7-C8 34°	3.99

**CC(=O)N1C[C@@H]1c1cccs1**

conformer	shape	ΔE (kcal/mol)
1	C1-C2-N4-C5 -150°; C5-C6-C7-C8 28°	0.00
2	C1-C2-N4-C5 -146°; C5-C6-C7-C8 28°	0.23
3	C1-C2-N4-C5 -51°; C5-C6-C7-C8 176°	1.58
4	C1-C2-N4-C5 -50°; C5-C6-C7-C8 -140°	2.06

**CC(=O)N[C@@H]1C[N@@]1C(F)F**

conformer	shape	ΔE (kcal/mol)
1	C1-C2-N4-C5 -180°; C2-N4-C5-C6 -134°; C6-N7-C8-F9 31°	0.00
2	C1-C2-N4-C5 -180°; C2-N4-C5-C6 -102°; C6-N7-C8-F9 154°	1.09
3	C1-C2-N4-C5 11°; C2-N4-C5-C6 155°; C6-N7-C8-F9 153°	1.28
4	C1-C2-N4-C5 -3°; C2-N4-C5-C6 -92°; C6-N7-C8-F9 34°	2.26
5	C1-C2-N4-C5 8°; C2-N4-C5-C6 151°; C6-N7-C8-F9 157°	2.79